# Enthalpies of isomers, computed (gas phase, 298.15 K)

## C9H15NO2 (±0.01 eV)

isomer: ΔH relative to the lowest isomer listed (eV)
- CC(=O)N[C@@H]1CC[C@H](C=O)CC1: 0.016
- CC(=O)N[C@@H]1CC[C@@H](C=O)CC1: 0.000

## C10H16O2 (±0.02 eV)

- C=CCC(=O)CCC(=O)C(C)C: 0.958
- C=CCC(=O)C(=O)CC(C)(C)C: 1.178
- CC(C)(C)/C=C(/C(=O)O)C1CC1: 1.220
- C=C(C=O)CO/C=C/C(C)(C)C: 2.033
- COC(=O)[C@@]12CCC[C@@H]1CCC2: 0.000

## C5H13O3P (±0.008 eV)

- CP(C)[C@H](O)[C@H](O)CO: 0.036
- CP(C)[C@H](O)[C@@H](O)CO: 0.000

## C9H13NO2 (±0.02 eV)

- CC(C)(C)c1ccc(C(=O)O)[nH]1: 0.000
- CC(C)(C)c1cocc1C(N)=O: 0.817
- CC(C)c1ccc(CC(=O)O)[nH]1: 0.252
- COC(=O)c1ccc(C(C)C)[nH]1: 0.542

## C10H11F3O (±0.01 eV)

- C=CC[C@@H]1C=C[C@H](OC(F)(F)F)C=C1: 0.003
- C=CC[C@@H]1C=C[C@@H](OC(F)(F)F)C=C1: 0.000

## C8H10F4O (±0.01 eV)

- C=C[C@H](OC/C=C/C(F)F)C(F)F: 0.000
- C=C[C@H](OC/C=C\C(F)F)C(F)F: 0.072